Bonds broken and formed (calculated, gas phase, 298.15 K, bond dissociation enthalpies in kcal/mol, ±0.5 kcal/mol)

O=Cc1ccc(-c2ccccc2)[nH]1 + water, O → O=Cc1ccc(O)[nH]1 + benzene, c1ccccc1: ΔH 15.5 kcal/mol
  broken: C-C in O=Cc1ccc(-c2ccccc2)[nH]1 126.4, O-H in water, O 118.6
  formed: C-O in O=Cc1ccc(O)[nH]1 116.9, C-H in benzene, c1ccccc1 112.6

C=CCSCC(=O)O + hydrogen, [H][H] → C=CCS + acetic acid, CC(=O)O: ΔH -11.4 kcal/mol
  broken: S-C in C=CCSCC(=O)O 70.8, H-H in hydrogen, [H][H] 104.1
  formed: S-H in C=CCS 87.7, C-H in acetic acid, CC(=O)O 98.6

C1=CC=CC(c2ccncc2)C=C1 + chlorine, ClCl → Clc1cc(C2C=CC=CC=C2)ccn1 + hydrogen chloride, Cl: ΔH -31.1 kcal/mol
  broken: C-H in C1=CC=CC(c2ccncc2)C=C1 107.0, Cl-Cl in chlorine, ClCl 57.8
  formed: C-Cl in Clc1cc(C2C=CC=CC=C2)ccn1 92.9, H-Cl in hydrogen chloride, Cl 103.0

CC(O)CCC(=O)O + water, O → O=C(O)CO + 2-propanol, CC(C)O: ΔH 13.7 kcal/mol
  broken: C-C in CC(O)CCC(=O)O 87.9, O-H in water, O 118.6
  formed: C-O in O=C(O)CO 90.6, C-H in 2-propanol, CC(C)O 102.2

CC(C)CC=CO + chlorine, ClCl → chloromethane, CCl + CC(Cl)CC=CO: ΔH -23.2 kcal/mol
  broken: C-C in CC(C)CC=CO 89.2, Cl-Cl in chlorine, ClCl 57.8
  formed: C-Cl in chloromethane, CCl 83.6, C-Cl in CC(Cl)CC=CO 86.6